Calculated geometry and vibrations (isolated molecules, Å, at the energy minimum)

Fc1ccc(-c2cnc[nH]2)cc1, C9H7FN2:

19
Fc1ccc(-c2cnc[nH]2)cc1
F 3.8426 0.9096 -1.6898
C 2.6368 0.6529 -1.1584
C 2.1545 1.4824 -0.1615
C 0.9127 1.2049 0.3920
C 0.1523 0.1194 -0.0542
C -1.1580 -0.1445 0.5315
C -2.1038 0.6810 1.0869
N -3.2019 -0.0349 1.5008
C -2.9282 -1.2815 1.2028
N -1.7120 -1.4040 0.6065
C 0.6707 -0.6890 -1.0693
C 1.9188 -0.4324 -1.6237
H 2.7527 2.3144 0.1787
H 0.5322 1.8259 1.1904
H -2.0617 1.7515 1.1878
H -3.5633 -2.1290 1.3928
H -1.2592 -2.2623 0.3506
H 0.0877 -1.5153 -1.4535
H 2.3269 -1.0491 -2.4102

Vibrational wavenumbers, cm⁻¹: 56, 78, 120, 216, 311, 362, 395, 421, 456, 521, 537, 612, 641, 673, 680, 730, 826, 828, 833, 847, 859, 925, 955, 976, 977, 1033, 1082, 1114, 1123, 1149, 1178, 1261, 1268, 1303, 1317, 1324, 1381, 1430, 1458, 1502, 1545, 1618, 1640, 1667, 3181, 3196, 3217, 3218, 3256, 3263, 3668
Zero-point energy: 378.2 kJ/mol
Entropy at 298.15 K (vibrations below 60 cm^-1 counted as 60): 398.1 J/(mol K)
Rotational constants (GHz): 3.593, 0.467, 0.419

N#Cc1ccc(-c2cnc[nH]2)cc1, C10H7N3:

20
N#Cc1ccc(-c2cnc[nH]2)cc1
N -3.5866 -3.2664 2.1004
C -2.8059 -2.5551 1.6248
C -1.8382 -1.6764 1.0373
C -1.8357 -1.4590 -0.3429
C -0.9027 -0.6060 -0.9048
C 0.0525 0.0372 -0.1086
C 1.0366 0.9132 -0.7264
C 1.5292 0.9784 -2.0077
N 2.4768 1.9639 -2.1220
C 2.5605 2.4962 -0.9262
N 1.7224 1.8939 -0.0428
C 0.0417 -0.1934 1.2707
C -0.8963 -1.0378 1.8436
H -2.5709 -1.9512 -0.9621
H -0.9186 -0.4214 -1.9693
H 1.2702 0.3515 -2.8430
H 3.2022 3.3127 -0.6447
H 1.5706 2.1693 0.9098
H 0.7879 0.2652 1.9051
H -0.8955 -1.2148 2.9089

Vibrational wavenumbers, cm⁻¹: 50, 59, 103, 157, 178, 294, 295, 405, 419, 471, 522, 551, 558, 561, 652, 670, 675, 739, 788, 833, 843, 853, 863, 924, 972, 976, 989, 1038, 1082, 1125, 1132, 1155, 1201, 1227, 1263, 1301, 1323, 1335, 1384, 1430, 1460, 1496, 1541, 1601, 1624, 1663, 2280, 3184, 3198, 3212, 3214, 3257, 3265, 3672
Zero-point energy: 395.2 kJ/mol
Entropy at 298.15 K (vibrations below 60 cm^-1 counted as 60): 420.1 J/(mol K)
Rotational constants (GHz): 3.589, 0.371, 0.339

N#Cc1cnc[nH]1, C4H3N3:

10
N#Cc1cnc[nH]1
N 1.3690 2.7637 -0.7071
C 0.8406 1.7488 -0.5228
C 0.2012 0.5092 -0.2828
C -0.5385 -0.3140 -1.0961
N -0.9506 -1.4179 -0.4037
C -0.4692 -1.2692 0.8102
N 0.2361 -0.1209 0.9415
H -0.7859 -0.1588 -2.1307
H -0.6017 -1.9581 1.6257
H 0.6990 0.2171 1.7659

Vibrational wavenumbers, cm⁻¹: 164, 169, 476, 537, 539, 576, 658, 671, 851, 879, 930, 1018, 1116, 1154, 1262, 1285, 1371, 1453, 1485, 1590, 2283, 3270, 3274, 3667
Zero-point energy: 183.5 kJ/mol
Entropy at 298.15 K (vibrations below 60 cm^-1 counted as 60): 313.9 J/(mol K)
Rotational constants (GHz): 9.564, 2.000, 1.654

O=C(O)Cc1cnc[nH]1, C5H6N2O2:

15
O=C(O)Cc1cnc[nH]1
O 1.6072 0.2871 1.5716
C 0.7716 1.1242 1.3359
O 0.8917 2.3989 1.7374
C -0.5350 0.8751 0.6293
C -0.4626 -0.1831 -0.4165
C -1.0941 -0.3017 -1.6244
N -0.7676 -1.4940 -2.2295
C 0.0537 -2.0832 -1.3944
N 0.2620 -1.3416 -0.2754
H 1.7251 2.4578 2.2230
H -0.8988 1.8033 0.1969
H -1.2409 0.5970 1.4186
H -1.7661 0.4001 -2.0872
H 0.5275 -3.0369 -1.5475
H 0.9265 -1.5029 0.4622

Vibrational wavenumbers, cm⁻¹: 41, 69, 155, 262, 323, 379, 524, 597, 631, 658, 682, 693, 786, 833, 847, 903, 935, 960, 1025, 1117, 1141, 1162, 1231, 1259, 1275, 1322, 1390, 1418, 1453, 1469, 1516, 1623, 1805, 3024, 3132, 3254, 3265, 3642, 3760
Zero-point energy: 302.4 kJ/mol
Entropy at 298.15 K (vibrations below 60 cm^-1 counted as 60): 369.3 J/(mol K)
Rotational constants (GHz): 4.788, 0.995, 0.853